Dissociation curves, calculated (gas phase, molecules kept rigid in the shapes that they have in contact, zero with the same shapes far apart, ±0.1 kcal/mol)

dimethyl sulfoxide, CS(C)=O and naphthalene, c1ccc2ccccc2c1, S···C:

distance (Å): interaction energy (kcal/mol)
- 3.22: -3.2
- 3.42: -5.6
- 3.62: -6.2
- 3.82: -5.8
- 4.02: -5.2
- 4.32: -4.1
- 4.62: -3.2
- 5.12: -2.1
- 5.62: -1.4
- 6.62: -0.6
- 7.62: -0.4
- 9.62: -0.1

CC(C)(N)O and bromomethane, CBr, H···Br:

- 2.49: -2.2
- 2.69: -4.2
- 2.89: -4.6
- 3.09: -4.4
- 3.29: -3.8
- 3.59: -3.0
- 3.89: -2.2
- 4.39: -1.4
- 4.89: -0.9
- 5.89: -0.4
- 6.89: -0.2
- 8.89: -0.1

acetate, CC(=O)[O-] and chlorobenzene, Clc1ccccc1, O···H:

- 1.70: -9.2
- 1.90: -14.1
- 2.10: -15.2
- 2.30: -14.6
- 2.50: -13.3
- 2.80: -11.1
- 3.10: -9.2
- 3.60: -6.8
- 4.10: -5.1
- 5.10: -3.1
- 6.10: -2.1
- 8.10: -1.1

C=CC(F)(F)F and methanol, CO, C···O:

- 2.87: -1.6
- 3.07: -3.6
- 3.27: -4.1
- 3.47: -3.8
- 3.67: -3.4
- 3.97: -2.6
- 4.27: -1.9
- 4.77: -1.2
- 5.27: -0.8
- 6.27: -0.4
- 7.27: -0.2
- 9.27: -0.1

CO/C=C/[SiH3] and acetaldehyde, CC=O, Si···C:

- 3.76: -3.1
- 3.96: -4.0
- 4.16: -4.3
- 4.36: -4.1
- 4.56: -3.8
- 4.86: -3.2
- 5.16: -2.6
- 5.66: -1.7
- 6.16: -1.2
- 7.16: -0.6
- 8.16: -0.3
- 10.16: -0.1

[SiH3]c1cccs1 and hydrogen cyanide, C#N, S···C:

- 3.23: -2.2
- 3.43: -3.7
- 3.63: -4.1
- 3.83: -3.9
- 4.03: -3.4
- 4.33: -2.7
- 4.63: -2.1
- 5.13: -1.3
- 5.63: -0.8
- 6.63: -0.3
- 7.63: -0.2
- 9.63: 0.0